A relaxed molecule, calculated positions (Å). Atoms in the order of the SMILES, hydrogens last

C1: at (-1.997, 2.200, 1.344)
S2: at (-1.423, 0.837, 0.323)
O3: at (-1.275, 1.391, -1.049)
C4: at (0.232, 0.758, 1.053)
C5: at (1.177, 1.853, 0.512)
C6: at (1.760, 0.820, -0.476)
C7: at (1.145, -0.313, 0.378)
C8: at (0.544, -1.505, -0.281)
C9: at (-0.106, -1.593, -1.485)
C10: at (-0.601, -2.898, -1.752)
C11: at (-0.323, -3.782, -0.748)
S12: at (0.541, -3.029, 0.522)
H13: at (-1.314, 3.042, 1.240)
H14: at (-2.069, 1.875, 2.380)
H15: at (-2.980, 2.470, 0.967)
H16: at (0.088, 0.666, 2.130)
H17: at (0.700, 2.723, 0.066)
H18: at (1.889, 2.167, 1.272)
H19: at (2.839, 0.795, -0.609)
H20: at (1.266, 0.896, -1.441)
H21: at (1.868, -0.638, 1.129)
H22: at (-0.249, -0.744, -2.137)
H23: at (-1.138, -3.167, -2.648)
H24: at (-0.576, -4.827, -0.692)

Bonds of each atom but hydrogen, with their lengths:
C1: S2 1.797, H13 1.089, H14 1.088, H15 1.087
S2: C1 1.797, O3 1.487, C4 1.811
O3: S2 1.487
C4: S2 1.811, C5 1.544, C7 1.561, H16 1.090
C5: C4 1.544, C6 1.544, H17 1.088, H18 1.088
C6: C5 1.544, C7 1.546, H19 1.087, H20 1.087
C7: C4 1.561, C6 1.546, C8 1.489, H21 1.092
C8: C7 1.489, C9 1.371, S12 1.723
C9: C8 1.371, C10 1.421, H22 1.080
C10: C9 1.421, C11 1.366, H23 1.079
C11: C10 1.366, S12 1.711, H24 1.077
S12: C8 1.723, C11 1.711

Double bond: S2=O3
Aromatic bonds: C8:C9, C8:S12, C9:C10, C10:C11, C11:S12

SMILES: C[S@@](=O)[C@@H]1CC[C@@H]1c1cccs1